Electron affinities of radicals, computed (gas phase, 298.15 K, ±0.4 kcal/mol):

radical         anion            electron affinity (kcal/mol)
[C]#CCC(C)=C=O  [C-]#CCC(C)=C=O  72.7
[C]#CCCC=C=O    [C-]#CCCC=C=O    72.3